## Computed bonds broken and formed (isolated molecules, 298.15 K, bond dissociation enthalpies in kcal/mol, from a machine-learned potential, ±0.5 kcal/mol)

CCOCOC(C)=O + C -> CCOCOC + CC=O
Broken: O-C in CCOCOC(C)=O 96.8, C-H in C 104.7
Formed: O-C in CCOCOC 83.1, C-H in CC=O 89.1
ΔH = 201.5 - 172.2 = 29.3 kcal/mol